## Electron affinities of radicals (computed, gas phase, 298.15 K, from a machine-learned potential, ±0.5 kcal/mol)

radical: anion | electron affinity (kcal/mol)
- O=C[C]1CCNC1: O=C[C-]1CCNC1 | 37.2
- O=CC1CC[N]C1: O=CC1CC[N-]C1 | 27.0
- [C]#COC1OCCC1F: [C-]#COC1OCCC1F | 65.9
- FC1=CC=C[N]1: Fc1ccc[n-]1 | 51.4
- CC(=S)OC[S]: CC(=S)OC[S-] | 56.2
- C[C](C)C(=O)CCC=O: C[C-](C)C(=O)CCC=O | 39.2
- CC(C)C(=O)[CH]CC=O: CC(C)C(=O)[CH-]CC=O | 52.3
- CC(C)C(=O)C[CH]C=O: CC(C)C(=O)C[CH-]C=O | 52.4
- [CH2]C(=O)OCC(N)(O)S: [CH2-]C(=O)OCC(N)(O)S | 60.7
- CC(=O)OCC(N)(O)[S]: CC(=O)OCC(N)(O)[S-] | 61.8